Interaction energies (computed, isolated molecules, molecules kept rigid in the shapes that they have in contact, zero with the same shapes far apart, machine-learned potential, ±0.1 kcal/mol)

O=C[O-] (formate) and C1CO1 (ethylene oxide), O···C

distance (Å)  energy (kcal/mol)
2.82          -6.6
3.02          -10.1
3.22          -10.9
3.42          -10.4
3.62          -9.5
3.92          -8.0
4.22          -6.6
4.72          -4.9
5.22          -3.7
6.22          -2.3
7.22          -1.5
9.22          -0.8

O=CCP and O=c1cccc[nH]1 (2-pyridone), C···O

distance (Å)  energy (kcal/mol)
2.41          -4.5
2.61          -6.8
2.81          -7.4
3.01          -7.0
3.21          -6.4
3.51          -5.2
3.81          -4.1
4.31          -2.8
4.81          -1.9
5.81          -0.9
6.81          -0.5
8.81          -0.2

CC#CCO and CC (ethane), C···C

distance (Å)  energy (kcal/mol)
3.33          -1.4
3.53          -2.2
3.73          -2.4
3.93          -2.3
4.13          -2.1
4.43          -1.6
4.73          -1.2
5.23          -0.7
5.73          -0.4
6.73          -0.2
7.73          -0.1
9.73          0.0

COCC(=O)Br and Fc1ccccc1 (fluorobenzene), Br···C

distance (Å)  energy (kcal/mol)
3.44          -3.5
3.64          -4.8
3.84          -5.2
4.04          -4.9
4.24          -4.5
4.54          -3.7
4.84          -3.0
5.34          -2.0
5.84          -1.3
6.84          -0.6
7.84          -0.3
9.84          -0.1